**Computed effects of one substituent (gas phase, 298.15 K, from a machine-learned potential, ±0.5 kcal/mol)**

Bond dissociation enthalpy

substituent	molecule	product	bond dissociation enthalpy (kcal/mol)
trimethylsilyl	C[Si](C)(C)C(=O)CC(=O)S(C)(=O)=O	C[Si](C)(C)[C]=O + [CH2]C(=O)S(C)(=O)=O	68.3
methylthio	CSC(=O)CC(=O)S(C)(=O)=O	CS[C]=O + [CH2]C(=O)S(C)(=O)=O	73.8
H	CS(=O)(=O)C(=O)CC=O	[CH2]C(=O)S(C)(=O)=O + [CH]=O	74.4
chloro	CS(=O)(=O)C(=O)CC(=O)Cl	[CH2]C(=O)S(C)(=O)=O + O=[C]Cl	75.7
trifluoromethyl	CS(=O)(=O)C(=O)CC(=O)C(F)(F)F	[CH2]C(=O)S(C)(=O)=O + O=[C]C(F)(F)F	77.6
cyanomethyl	CS(=O)(=O)C(=O)CC(=O)CC#N	[CH2]C(=O)S(C)(=O)=O + N#CC[C]=O	78.1

substituent	molecule	product	bond dissociation enthalpy (kcal/mol)
vinyl	C=CC(=S)CBr	C=C[C]=S + [CH2]Br	78.6
phenyl	S=C(CBr)c1ccccc1	S=[C]c1ccccc1 + [CH2]Br	80.8
4-chlorophenyl	S=C(CBr)c1ccc(Cl)cc1	S=[C]c1ccc(Cl)cc1 + [CH2]Br	81.0
ethyl	CCC(=S)CBr	CC[C]=S + [CH2]Br	81.7
H	S=CCBr	[CH]=S + [CH2]Br	83.3
amino	NC(=S)CBr	N[C]=S + [CH2]Br	84.4
cyanomethyl	N#CCC(=S)CBr	N#CC[C]=S + [CH2]Br	84.9
trifluoromethoxy	FC(F)(F)OC(=S)CBr	FC(F)(F)O[C]=S + [CH2]Br	85.2
carboxymethyl	O=C(O)CC(=S)CBr	O=C(O)C[C]=S + [CH2]Br	85.3
methoxy	COC(=S)CBr	CO[C]=S + [CH2]Br	86.8

Deprotonation enthalpy

substituent	molecule	product	deprotonation enthalpy (kcal/mol)
nitro	C#CCC#CC[N+](=O)[O-]	C#CCC#C[CH-][N+](=O)[O-]	339.5
formyl	C#CCC#CCC=O	C#CCC#C[CH-]C=O	346.2
cyano	C#CCC#CCC#N	C#CCC#C[CH-]C#N	349.6
methylsulfonyl	C#CCC#CCS(C)(=O)=O	C#CCC#C[CH-]S(C)(=O)=O	349.6
acetyl	C#CCC#CCC(C)=O	C#CCC#C[CH-]C(C)=O	349.7
carboxy	C#CCC#CCC(=O)O	C#CCC#C[CH-]C(=O)O	350.2
methoxycarbonyl	C#CCC#CCC(=O)OC	C#CCC#C[CH-]C(=O)OC	352.8
carbamoyl	C#CCC#CCC(N)=O	C#CCC#C[CH-]C(N)=O	355.5